Bonds broken and formed, calculated (isolated molecules, 298.15 K, bond dissociation enthalpies in kcal/mol, from a machine-learned potential, ±0.5 kcal/mol)

O=[N+]([O-])C1CCNCC1 + ClCl (chlorine) → O=[N+]([O-])C1CCNC(Cl)C1 + Cl (hydrogen chloride); broken C-H in O=[N+]([O-])C1CCNCC1 91.9, Cl-Cl in ClCl (chlorine) 57.8; formed C-Cl in O=[N+]([O-])C1CCNC(Cl)C1 82.3, H-Cl in Cl (hydrogen chloride) 103.0; ΔH 149.7 - 185.3 = -35.6 kcal/mol

COC=C[Si](C)(C)C + CCl (chloromethane) → COC=C(C)[Si](C)(C)C + Cl (hydrogen chloride); broken C-H in COC=C[Si](C)(C)C 103.5, C-Cl in CCl (chloromethane) 83.6; formed C-C in COC=C(C)[Si](C)(C)C 91.8, H-Cl in Cl (hydrogen chloride) 103.0; ΔH 187.1 - 194.8 = -7.7 kcal/mol

CSn1cccc1 + [H][H] (hydrogen) → c1cc[nH]c1 (pyrrole) + CS (methanethiol); broken N-S in CSn1cccc1 58.1, H-H in [H][H] (hydrogen) 104.1; formed N-H in c1cc[nH]c1 (pyrrole) 95.1, S-H in CS (methanethiol) 86.1; ΔH 162.2 - 181.2 = -19.0 kcal/mol